Reaction enthalpies from bond strengths (computed, gas phase, 298.15 K, bond dissociation enthalpies in kcal/mol, machine-learned potential, ±0.5 kcal/mol)

C#Cc1cc(C=C)no1 + chloromethane, CCl → propyne, C#CC + C=Cc1cc(Cl)on1; broken C-C in C#Cc1cc(C=C)no1 144.1, C-Cl in chloromethane, CCl 83.6; formed C-C in propyne, C#CC 126.2, C-Cl in C=Cc1cc(Cl)on1 99.5; ΔH 227.7 - 225.7 = 2.0 kcal/mol